Calculated electron affinities of radicals (gas phase, 298.15 K, ±2 kJ/mol)

| radical | anion | electron affinity (kJ/mol) |
| --- | --- | --- |
| CC(=O)C[C](N)C(=O)NCCF | CC(=O)C[C-](N)C(=O)NCCF | 136.9 |
| CC(=O)CC([NH])C(=O)NCCF | CC(=O)CC([NH-])C(=O)NCCF | 179.9 |
| [CH2]C(=O)CC(N)C(=O)NCCF | [CH2-]C(=O)CC(N)C(=O)NCCF | 249.6 |
| CC(=O)[CH]C(N)C(=O)NCCF | CC(=O)[CH-]C(N)C(=O)NCCF | 255.1 |
| CC(=O)CC(N)C(=O)[N]CCF | CC(=O)CC(N)C(=O)[N-]CCF | 308.3 |